Effects of one substituent (computed, gas phase, 298.15 K, from a machine-learned potential, ±3 kJ/mol)

Deprotonation enthalpy:

{"substituent": "aminomethyl", "molecule": "CC(=O)NCC(=O)c1cccc(CN)c1", "product": "CC(=O)N[CH-]C(=O)c1cccc(CN)c1", "deprotonation_enthalpy_kj_per_mol": 1448.6}
{"substituent": "methoxy", "molecule": "COc1cccc(C(=O)CNC(C)=O)c1", "product": "COc1cccc(C(=O)[CH-]NC(C)=O)c1", "deprotonation_enthalpy_kj_per_mol": 1448.1}
{"substituent": "methylthio", "molecule": "CSc1cccc(C(=O)CNC(C)=O)c1", "product": "CSc1cccc(C(=O)[CH-]NC(C)=O)c1", "deprotonation_enthalpy_kj_per_mol": 1443.4}
{"substituent": "hydroxy", "molecule": "CC(=O)NCC(=O)c1cccc(O)c1", "product": "CC(=O)N[CH-]C(=O)c1cccc(O)c1", "deprotonation_enthalpy_kj_per_mol": 1445.2}
{"substituent": "hydroxymethyl", "molecule": "CC(=O)NCC(=O)c1cccc(CO)c1", "product": "CC(=O)N[CH-]C(=O)c1cccc(CO)c1", "deprotonation_enthalpy_kj_per_mol": 1441.3}

Hydrogenation of the C=O bond with [H][H]:

{"substituent": "acetoxy", "molecule": "CC(=O)OCC(=O)c1cccc(O)c1", "product": "CC(=O)OCC(O)c1cccc(O)c1", "reaction_enthalpy_kj_per_mol": -63.5}
{"substituent": "vinyl", "molecule": "C=CCC(=O)c1cccc(O)c1", "product": "C=CCC(O)c1cccc(O)c1", "reaction_enthalpy_kj_per_mol": -55.9}
{"substituent": "aminomethyl", "molecule": "NCCC(=O)c1cccc(O)c1", "product": "NCCC(O)c1cccc(O)c1", "reaction_enthalpy_kj_per_mol": -47.7}
{"substituent": "carbamoyl", "molecule": "NC(=O)CC(=O)c1cccc(O)c1", "product": "NC(=O)CC(O)c1cccc(O)c1", "reaction_enthalpy_kj_per_mol": -62.9}
{"substituent": "H", "molecule": "CC(=O)c1cccc(O)c1", "product": "CC(O)c1cccc(O)c1", "reaction_enthalpy_kj_per_mol": -50.2}

Proton affinity:

{"substituent": "isopropyl", "molecule": "CC(C)c1cnc(C(C)C)cn1", "product": "CC(C)c1c[nH+]c(C(C)C)cn1", "proton_affinity_kj_per_mol": 925.7}
{"substituent": "ethyl", "molecule": "CCc1cnc(C(C)C)cn1", "product": "CCc1cnc(C(C)C)c[nH+]1", "proton_affinity_kj_per_mol": 922.3}
{"substituent": "methoxy", "molecule": "COc1cnc(C(C)C)cn1", "product": "COc1cnc(C(C)C)c[nH+]1", "proton_affinity_kj_per_mol": 905.1}
{"substituent": "cyclopropyl", "molecule": "CC(C)c1cnc(C2CC2)cn1", "product": "CC(C)c1c[nH+]c(C2CC2)cn1", "proton_affinity_kj_per_mol": 921.2}
{"substituent": "chloro", "molecule": "CC(C)c1cnc(Cl)cn1", "product": "CC(C)c1c[nH+]c(Cl)cn1", "proton_affinity_kj_per_mol": 875.0}